# Reaction enthalpies from bond strengths, calculated (gas phase, 298.15 K, bond dissociation enthalpies in kcal/mol, ±0.6 kcal/mol)

CC(C)(C)c1nc2ccc(C#N)cc2[nH]1 + N (ammonia) → N#CN + CC(C)(C)c1nc2ccccc2[nH]1
Broken: C-C in CC(C)(C)c1nc2ccc(C#N)cc2[nH]1 135.1, N-H in N (ammonia) 107.2
Formed: C-N in N#CN 116.9, C-H in CC(C)(C)c1nc2ccccc2[nH]1 113.0
ΔH = 242.3 - 229.9 = 12.4 kcal/mol

CC(C)(C)c1nc2ccc(C(F)(F)F)cc2[nH]1 + CCl (chloromethane) → CC (ethane) + CC(C)(Cl)c1nc2ccc(C(F)(F)F)cc2[nH]1
Broken: C-C in CC(C)(C)c1nc2ccc(C(F)(F)F)cc2[nH]1 75.7, C-Cl in CCl (chloromethane) 83.6
Formed: C-C in CC (ethane) 90.0, C-Cl in CC(C)(Cl)c1nc2ccc(C(F)(F)F)cc2[nH]1 72.1
ΔH = 159.3 - 162.1 = -2.8 kcal/mol